## Calculated geometry (isolated molecules, Å, at the energy minimum)

43
C13H23N3O4
H -0.543 -3.128 1.326
C -0.006 -0.734 1.195
H -1.628 0.570 -2.389
H -2.583 2.780 0.396
C -2.596 1.695 0.579
H 2.076 0.617 2.298
C -0.312 1.389 -0.106
O -2.866 -2.859 3.451
H 1.744 2.197 1.610
H -0.353 1.178 2.043
H 0.311 1.555 -2.165
C 3.654 1.391 -4.246
H -2.321 1.525 1.617
C 2.935 0.933 -2.076
H -1.637 -5.353 3.374
C 0.606 1.019 -1.264
O 3.539 -0.106 -2.100
N -1.705 0.983 -0.327
N -1.187 -2.689 1.963
H -2.068 2.250 -2.008
O 0.680 -1.490 0.535
H -3.614 1.334 0.442
H -0.910 -0.958 3.112
C -1.106 -1.264 2.079
H 3.533 2.185 -4.974
C 2.062 1.395 -0.934
C 1.691 1.123 1.413
C -2.168 1.201 -1.690
H 3.265 0.452 -4.630
O 2.906 1.805 -3.096
C 0.209 0.763 1.203
H 0.547 -0.053 -1.460
H -3.221 0.932 -1.740
H -3.075 -5.251 2.367
H 2.654 -0.177 0.175
H 2.132 2.485 -0.868
H -0.257 2.487 0.020
N 2.564 0.825 0.297
H -2.043 -0.784 1.787
C -2.089 -3.399 2.681
C -2.056 -4.894 2.481
H -1.464 -5.191 1.618
H 4.701 1.262 -3.986

Structure: COC(=O)[C@H]1C[C@@H](N(C)C)[C@@H](C(=O)CNC(C)=O)CN1

35
C13H11N7O3S
O -4.631 -2.352 -0.972
C -5.274 -1.535 -1.833
H -1.142 -1.950 2.553
N 1.714 1.988 -1.732
C -0.071 -2.201 0.657
H -0.563 2.001 -2.934
H 0.296 -3.069 2.675
O -2.544 -3.509 0.456
C 0.672 -1.208 1.517
N 2.801 2.595 -1.360
S 0.132 0.479 1.687
C 3.145 2.575 -0.049
H 4.485 2.792 3.416
C 0.927 1.342 -0.837
H -1.136 -0.861 -0.570
N -1.196 -1.745 -0.082
H -1.406 0.425 -2.862
C -2.341 -2.457 -0.114
N -4.533 -0.596 -2.310
O -0.165 0.747 -1.321
C -0.191 -2.264 2.149
C -0.465 0.941 -2.719
N 4.744 3.294 1.434
H 2.338 1.541 3.073
N 4.311 3.242 0.220
N -3.279 -0.787 -1.725
C -3.394 -1.818 -0.958
C 2.373 1.927 0.935
C 4.035 2.686 2.440
C 1.198 1.273 0.523
H 0.324 0.520 -3.335
H -6.310 -1.729 -2.037
H 1.743 -1.338 1.587
C 2.870 2.004 2.255
H 0.531 -2.958 0.172

Structure: COc1nnc2nnccc2c1S[C@H]1C[C@H]1NC(=O)c1nnco1